Conformers (calculated, gas phase, atoms numbered as in the SMILES, hydrogens last, from a machine-learned potential, ±0.1 kcal/mol)

N#C[C@](N)(C=O)Cc1ccc(N)cc1:

| conformer | shape | energy above the lowest (kcal/mol) |
| --- | --- | --- |
| 1 | C2-C3-N4-H15 179°; C2-C3-C5-O6 126°; C2-C3-C7-C8 -178°; C3-C7-C8-C9 -87°; C10-C11-N12-H22 27° | 0.00 |
| 2 | C2-C3-N4-H15 -47°; C2-C3-C5-O6 -106°; C2-C3-C7-C8 -67°; C3-C7-C8-C9 -95°; C10-C11-N12-H22 -157° | 0.38 |
| 3 | C2-C3-N4-H15 -166°; C2-C3-C5-O6 146°; C2-C3-C7-C8 65°; C3-C7-C8-C9 -83°; C10-C11-N12-H22 -26° | 0.40 |
| 4 | C2-C3-N4-H15 -154°; C2-C3-C5-O6 147°; C2-C3-C7-C8 62°; C3-C7-C8-C9 -85°; C10-C11-N12-H22 -25° | 1.11 |
| 5 | C2-C3-N4-H15 175°; C2-C3-C5-O6 -129°; C2-C3-C7-C8 -68°; C3-C7-C8-C9 -96°; C10-C11-N12-H22 -158° | 1.28 |

N#C[C@](N)(CB(O)O)C1CC1:

| conformer | shape | energy above the lowest (kcal/mol) |
| --- | --- | --- |
| 1 | C2-C3-N4-H12 62°; C2-C3-C5-B6 62°; C3-C5-B6-O7 -156°; C5-B6-O7-H16 -178°; C5-B6-O8-H17 0°; hydrogen bond O8-H···N4 1.96 Å | 0.00 |
| 2 | C2-C3-N4-H12 -71°; C2-C3-C5-B6 -58°; C3-C5-B6-O7 172°; C5-B6-O7-H16 179°; C5-B6-O8-H17 177° | 6.79 |
| 3 | C2-C3-N4-H12 -68°; C2-C3-C5-B6 64°; C3-C5-B6-O7 137°; C5-B6-O7-H16 -1°; C5-B6-O8-H17 -5° | 7.11 |
| 4 | C2-C3-N4-H12 -61°; C2-C3-C5-B6 180°; C3-C5-B6-O7 -15°; C5-B6-O7-H16 -179°; C5-B6-O8-H17 177°; hydrogen bond N4-H···O7 2.28 Å | 7.85 |